## Geometry (computed, gas phase, Å, at the energy minimum)

20
C8H10O2
C 0.79 0.13 -0.80
C 2.54 1.86 -1.01
H -3.51 -2.30 1.54
H -0.67 0.16 0.71
C -0.97 -1.56 -0.58
O 4.12 3.62 -1.02
O -1.94 -1.14 2.25
C -2.79 -1.55 1.18
H -1.37 -1.88 2.47
C -0.29 -0.36 -0.16
H 2.98 1.40 -1.88
H -2.48 -2.98 -0.46
C 3.16 3.09 -0.51
H 2.68 3.52 0.39
H 1.19 -0.39 -1.67
C -2.06 -2.09 -0.02
H -3.37 -0.66 0.91
C 1.47 1.34 -0.39
H -0.55 -2.07 -1.45
H 1.07 1.85 0.49
SMILES: O=C/C=C/C=C/C=C\CO

20
C8H10O2
H 1.61 1.47 -2.40
C -0.53 -0.39 1.21
H -0.98 -4.16 -0.24
C 1.23 1.63 -1.39
O -1.96 -4.99 1.32
C -1.42 -4.05 0.77
H -0.30 -1.95 -0.30
H -0.13 3.73 -1.83
H 1.04 3.14 0.14
H 2.47 3.29 -0.87
C 0.06 0.65 0.57
O 0.80 3.97 -1.75
C 0.63 0.61 -0.76
H -1.70 -2.57 2.36
H 0.58 -0.33 -1.30
H 0.10 1.59 1.10
C -1.29 -2.72 1.37
C -0.68 -1.73 0.69
H -0.93 -0.22 2.20
C 1.41 3.03 -0.88
SMILES: O=C/C=C/C=C\C=C/CO

20
C8H10O2
H 0.29 -0.31 0.93
H 1.18 1.54 -3.52
C -0.78 -0.16 0.80
H -2.33 0.56 -0.50
C -1.26 0.43 -0.43
C 0.93 0.72 -1.57
H -1.01 1.24 -2.34
H -1.51 -2.97 2.55
C 1.65 1.12 -2.64
O -1.73 -2.41 3.30
O 3.81 1.32 -3.57
C 3.10 0.99 -2.65
C -1.13 -1.14 3.08
H -2.67 -0.38 1.70
H 3.54 0.56 -1.73
C -0.50 0.82 -1.48
H 1.48 0.31 -0.72
C -1.60 -0.52 1.80
H -1.43 -0.53 3.93
H -0.04 -1.21 3.08
SMILES: O=C/C=C/C=C\C=C\CO

29
C14H14O
H -1.44 2.04 -1.57
C 1.38 2.39 1.69
H 1.90 0.96 4.72
C -0.01 2.29 1.61
C 0.04 -3.96 -2.76
H 0.08 0.12 0.25
C -0.45 0.47 -0.62
H -0.94 -2.31 -3.62
O 0.13 -5.97 -4.01
C -0.64 -0.48 -1.70
C 1.37 1.33 3.85
H -1.74 3.12 0.68
C -0.70 1.70 2.67
C -0.91 1.73 -0.68
H -1.18 -0.14 -2.58
C -0.39 -2.68 -2.75
H 1.92 2.85 0.87
H -1.78 1.61 2.62
H -0.78 -4.33 -4.74
H 3.14 2.01 2.85
H -0.23 3.63 -0.04
C -0.22 -4.81 -3.92
H 0.35 -2.11 -0.79
H -0.57 0.77 4.60
C 2.06 1.92 2.80
C -0.19 -1.76 -1.67
C -0.02 1.22 3.78
C -0.75 2.77 0.39
H 0.59 -4.39 -1.93
SMILES: O=C/C=C/C=C/C=C/Cc1ccccc1